# Geometry and vibrations (computed, gas phase, Å, at the energy minimum)

## Fc1cccc(/C=C\Cl)c1, C8H6ClF

16
Fc1cccc(/C=C\Cl)c1
F -1.2238 2.9307 1.2482
C -0.7166 1.9459 0.4884
C -0.3219 2.2345 -0.8044
C 0.1916 1.1957 -1.5731
C 0.3157 -0.0877 -1.0553
C -0.0816 -0.3603 0.2590
C -0.0057 -1.6784 0.8947
C 0.7257 -2.7594 0.6093
Cl 1.8702 -2.9182 -0.6683
C -0.6156 0.6803 1.0290
H -0.4239 3.2379 -1.1889
H 0.4960 1.3903 -2.5912
H 0.7072 -0.8750 -1.6770
H -0.6302 -1.7957 1.7732
H 0.6576 -3.6507 1.2120
H -0.9447 0.5101 2.0444

Vibrational wavenumbers, cm⁻¹: 17, 134, 168, 220, 241, 398, 424, 472, 479, 526, 596, 674, 694, 721, 744, 802, 834, 892, 915, 950, 956, 995, 1019, 1101, 1160, 1185, 1234, 1284, 1328, 1342, 1384, 1464, 1530, 1632, 1658, 1671, 3157, 3198, 3201, 3221, 3224, 3245
Zero-point energy: 73.0 kcal/mol
Entropy at 298.15 K (vibrations below 60 cm^-1 counted as 60): 384.5 J/(mol K)
Rotational constants (GHz): 3.018, 0.567, 0.485

## COC[C@@](N)(O)CCl, C4H10ClNO2

18
COC[C@@](N)(O)CCl
C 0.9643 -1.7456 1.7525
O 0.9308 -0.7489 0.7537
C -0.3617 -0.2041 0.5953
C -0.2834 0.8293 -0.5140
N -1.5250 1.5316 -0.5699
O 0.7919 1.7273 -0.2389
C 0.0410 0.1991 -1.8654
Cl -1.1591 -0.9991 -2.4086
H 0.6678 -1.3372 2.7223
H 0.2982 -2.5729 1.4965
H 1.9853 -2.1098 1.8120
H -0.6842 0.2900 1.5195
H -1.0863 -0.9777 0.3329
H -1.5395 2.1624 -1.3602
H -1.6359 2.0894 0.2665
H 1.5077 1.1955 0.1283
H 0.9972 -0.3096 -1.8035
H 0.0908 0.9805 -2.6188

Vibrational wavenumbers, cm⁻¹: 54, 94, 150, 183, 204, 240, 275, 338, 348, 371, 443, 462, 514, 565, 779, 838, 851, 906, 966, 1002, 1076, 1125, 1144, 1176, 1189, 1220, 1236, 1264, 1310, 1371, 1395, 1467, 1477, 1484, 1501, 1508, 1522, 1672, 3000, 3008, 3068, 3077, 3098, 3146, 3168, 3513, 3598, 3770
Zero-point energy: 94.6 kcal/mol
Entropy at 298.15 K (vibrations below 60 cm^-1 counted as 60): 402.2 J/(mol K)
Rotational constants (GHz): 2.015, 1.232, 0.925

## O=C(CCc1ccccc1)SCB(O)O, C10H13BO3S

28
O=C(CCc1ccccc1)SCB(O)O
O 0.6871 -0.5621 2.2146
C -0.2434 -0.5472 1.4300
C -0.0421 -0.4350 -0.0596
C 0.5036 0.9554 -0.4158
C 0.7411 1.0779 -1.8952
C -0.2977 1.4425 -2.7512
C -0.0972 1.5060 -4.1254
C 1.1500 1.2043 -4.6620
C 2.1933 0.8428 -3.8169
C 1.9879 0.7800 -2.4428
S -1.9282 -0.5887 1.9080
C -1.7894 -0.5174 3.7134
B -1.3178 -1.8933 4.3456
O -0.0580 -2.3691 4.2018
O -2.2310 -2.6020 5.0636
H 0.6780 -1.1982 -0.3568
H -0.9784 -0.6181 -0.5876
H -0.2110 1.7125 -0.0880
H 1.4307 1.1166 0.1335
H -1.2693 1.6818 -2.3369
H -0.9118 1.7925 -4.7754
H 1.3083 1.2544 -5.7296
H 3.1669 0.6124 -4.2262
H 2.8034 0.5010 -1.7874
H -2.7867 -0.2466 4.0551
H -1.1063 0.2993 3.9468
H 0.4717 -1.7837 3.6434
H -1.8538 -3.4180 5.4008

Vibrational wavenumbers, cm⁻¹: 15, 28, 34, 47, 68, 99, 124, 132, 196, 239, 257, 314, 339, 382, 410, 441, 490, 506, 564, 572, 614, 629, 642, 710, 726, 745, 765, 772, 792, 812, 825, 854, 859, 928, 988, 1002, 1006, 1019, 1031, 1040, 1050, 1072, 1113, 1116, 1134, 1173, 1195, 1199, 1200, 1235, 1283, 1312, 1337, 1364, 1372, 1384, 1435, 1461, 1480, 1489, 1504, 1534, 1634, 1655, 1700, 3046, 3056, 3064, 3097, 3118, 3131, 3167, 3170, 3187, 3196, 3208, 3708, 3848
Zero-point energy: 139.3 kcal/mol
Entropy at 298.15 K (vibrations below 60 cm^-1 counted as 60): 522.2 J/(mol K)
Rotational constants (GHz): 1.876, 0.178, 0.169